**Calculated electron affinities of radicals (isolated molecules, 298.15 K, ±0.6 kcal/mol)**

| radical | anion | electron affinity (kcal/mol) |
| --- | --- | --- |
| C=C[C](SC=CC(F)(F)F)S(C)(=O)=O | C=C[C-](SC=CC(F)(F)F)S(C)(=O)=O | 63.8 |
| [CH2]S(=O)(=O)C(C=C)SC=CC(F)(F)F | C=CC(SC=CC(F)(F)F)S([CH2-])(=O)=O | 66.1 |
| C=CC(SC=CC)B([O])O | C=CC(SC=CC)B([O-])O | 74.2 |
| C=CC(SC=C[CH]C(=O)O)C(=C)C | C=CC(SC=C[CH-]C(=O)O)C(=C)C | 47.8 |
| C=CC(SC=CCC([O])=O)C(=C)C | C=CC(SC=CCC(=O)[O-])C(=C)C | 83.8 |
| C=CC(SC=C[CH]C(=O)O)C(F)(F)F | C=CC(SC=C[CH-]C(=O)O)C(F)(F)F | 52.7 |
| C=CC(SC=CCC([O])=O)C(F)(F)F | C=CC(SC=CCC(=O)[O-])C(F)(F)F | 92.7 |
| C=C[C](SC=CCCO)C(=O)O | C=C[C-](SC=CCCO)C(=O)O | 51.3 |
| C=CC(SC=CCCO)C([O])=O | C=CC(SC=CCCO)C(=O)[O-] | 94.2 |
| C=CC(SC=CC[O])C1CO1 | C=CC(SC=CC[O-])C1CO1 | 55.6 |